A distorted molecule: calculated positions (bohr) and forces (hartree/bohr, ±0.00018); atoms in the order of the SMILES, hydrogens last

# C/C(=C\[S@@](C)=O)C(C)C

Energy above the relaxed shape: 0.0807 hartree

| atom | x (bohr) | y (bohr) | z (bohr) | Fx (hartree/bohr) | Fy (hartree/bohr) | Fz (hartree/bohr) |
| --- | --- | --- | --- | --- | --- | --- |
| C1 | -3.002 | 1.380 | 0.615 | -0.0308 | -0.0776 | -0.1089 |
| C2 | -0.598 | -0.094 | -0.187 | 0.0189 | 0.0330 | -0.0253 |
| C3 | 1.241 | 1.043 | -1.641 | -0.0941 | -0.0006 | 0.0529 |
| S4 | 0.917 | 3.853 | -3.155 | -0.0004 | 0.0312 | 0.0085 |
| C5 | 3.652 | 5.354 | -1.640 | -0.0994 | 0.0451 | -0.0013 |
| O6 | 1.634 | 3.321 | -5.768 | 0.0047 | -0.0025 | -0.0267 |
| C7 | -0.078 | -2.806 | 0.645 | 0.0108 | 0.0725 | 0.0825 |
| C8 | -1.890 | -4.620 | -0.363 | 0.0018 | -0.0585 | 0.0552 |
| C9 | -0.245 | -2.721 | 3.812 | -0.0011 | 0.0583 | -0.0376 |
| H10 | -3.523 | 3.016 | -0.628 | 0.0117 | -0.0144 | 0.0182 |
| H11 | -4.639 | -0.197 | 0.304 | 0.0309 | 0.0402 | 0.0078 |
| H12 | -2.967 | 1.643 | 2.467 | 0.0005 | 0.0237 | 0.0810 |
| H13 | 2.820 | 0.170 | -2.134 | 0.0695 | -0.0444 | -0.0216 |
| H14 | 5.135 | 4.316 | -2.060 | 0.0751 | -0.0500 | -0.0134 |
| H15 | 3.677 | 7.200 | -2.562 | 0.0053 | 0.0006 | 0.0098 |
| H16 | 2.954 | 5.327 | 0.281 | 0.0136 | 0.0085 | 0.0084 |
| H17 | 1.971 | -2.985 | 0.276 | -0.0144 | -0.0173 | -0.0054 |
| H18 | -1.453 | -6.594 | 0.541 | -0.0090 | 0.0321 | -0.0265 |
| H19 | -3.860 | -4.264 | 0.002 | -0.0051 | 0.0082 | 0.0116 |
| H20 | -1.738 | -4.531 | -2.266 | 0.0067 | -0.0146 | -0.0648 |
| H21 | 0.991 | -1.126 | 4.701 | -0.0168 | -0.0327 | -0.0199 |
| H22 | 0.329 | -4.522 | 4.316 | 0.0109 | -0.0327 | 0.0218 |
| H23 | -2.204 | -2.302 | 4.435 | 0.0106 | -0.0081 | -0.0061 |